Calculated positions (Å), relaxed molecules. Atoms in no particular order

atom x y z
C1 -1.809 0.745 0.178
H2 2.858 -0.055 -1.032
H3 1.002 0.944 0.047
Br4 2.239 -1.631 -2.855
C5 1.155 -1.115 -0.277
C6 0.545 -0.029 0.200
H7 -1.099 -1.078 1.038
H8 -3.156 2.363 0.084
C9 2.454 -1.060 -0.989
H10 3.190 -1.745 -0.582
H11 -2.044 0.402 -0.824
H12 -0.650 0.380 1.920
C13 -0.770 -0.043 0.921
H14 0.705 -2.093 -0.152
H15 -2.201 2.193 1.658
C16 -2.420 1.825 0.664

Bonds of each atom but hydrogen, with their lengths:
C1: H11 1.085, C13 1.501, C16 1.333
Br4: C9 1.963
C5: C6 1.334, C9 1.482, H14 1.084
C6: H3 1.086, C5 1.334, C13 1.500
C9: H2 1.084, Br4 1.963, C5 1.482, H10 1.085
C13: C1 1.501, C6 1.500, H7 1.092, H12 1.091
C16: C1 1.333, H8 1.081, H15 1.082

Double bonds: C1=C16, C5=C6

SMILES: C=CC/C=C/CBr

Atoms in the order of the SMILES: C16, C1, C13, C6, C5, C9, Br4

atom x y z
H1 -1.189 1.483 -0.135
C2 0.342 0.273 0.808
H3 -2.247 3.519 2.455
C4 -0.619 2.360 1.682
H5 -0.954 -2.431 -2.392
H6 -0.263 -0.612 -0.996
C7 -0.548 1.411 0.739
H8 1.934 -1.850 0.815
H9 0.021 2.308 2.556
H10 2.137 -3.566 -0.792
Si11 0.420 -2.946 -2.561
F12 -0.849 4.706 1.661
C13 1.401 -2.793 -0.990
C14 -1.558 3.509 1.610
H15 -2.126 3.497 0.680
H16 0.351 -4.370 -2.940
H17 1.057 -2.201 -3.666
C18 0.397 -0.687 -0.138
C19 1.298 -1.816 -0.065
H20 0.996 0.205 1.670

Bonds of each atom but hydrogen, with their lengths:
C2: C7 1.446, C18 1.349, H20 1.084
C4: C7 1.340, H9 1.085, C14 1.486
C7: H1 1.086, C2 1.446, C4 1.340
Si11: H5 1.477, C13 1.858, H16 1.475, H17 1.477
F12: C14 1.392
C13: H10 1.086, Si11 1.858, C19 1.349
C14: H3 1.090, C4 1.486, F12 1.392, H15 1.090
C18: C2 1.349, H6 1.085, C19 1.446
C19: H8 1.086, C13 1.349, C18 1.446

Double bonds: C2=C18, C4=C7, C13=C19

SMILES: FC/C=C/C=C/C=C\[SiH3]

Atoms in the order of the SMILES: F12, C14, C4, C7, C2, C18, C19, C13, Si11

atom x y z
C1 1.668 0.799 -0.040
H2 -0.732 1.044 1.188
H3 1.717 -1.806 -0.852
H4 2.543 0.327 -0.505
H5 -0.020 -3.527 -0.534
O6 2.037 1.412 1.183
H7 0.906 1.526 -1.963
C8 -2.407 -3.291 0.746
C9 1.064 3.147 -0.639
C10 1.180 1.861 -0.972
H11 -2.226 -3.813 1.686
C12 -1.547 -0.933 0.998
C13 0.800 -1.556 -0.332
H14 2.195 0.714 1.822
H15 -3.404 -2.857 0.794
C16 -1.365 -2.232 0.518
H17 -2.393 -4.031 -0.051
C18 0.572 4.165 -1.571
H19 -2.465 -0.682 1.513
C20 -0.181 -2.527 -0.152
C21 0.611 -0.266 0.151
F22 0.236 3.656 -2.779
O23 0.453 5.328 -1.367
C24 -0.576 0.040 0.816
H25 1.335 3.506 0.342

Bonds of each atom but hydrogen, with their lengths:
C1: H4 1.098, O6 1.417, C10 1.495, C21 1.513
O6: C1 1.417, H14 0.959
C8: H11 1.090, H15 1.088, C16 1.503, H17 1.088
C9: C10 1.333, C18 1.465, H25 1.079
C10: C1 1.495, H7 1.081, C9 1.333
C12: C16 1.397, H19 1.082, C24 1.387
C13: H3 1.083, C20 1.392, C21 1.390
C16: C8 1.503, C12 1.397, C20 1.392
C18: C9 1.465, F22 1.353, O23 1.187
C20: H5 1.083, C13 1.392, C16 1.392
C21: C1 1.513, C13 1.390, C24 1.395
F22: C18 1.353
O23: C18 1.187
C24: H2 1.082, C12 1.387, C21 1.395

Double bonds: C9=C10, C18=O23
Aromatic bonds: C12:C16, C12:C24, C13:C20, C13:C21, C16:C20, C21:C24

SMILES: Cc1ccc([C@H](O)/C=C/C(=O)F)cc1

Atoms in the order of the SMILES: C8, C16, C20, C13, C21, C1, O6, C10, C9, C18, O23, F22, C24, C12

atom x y z
C1 2.895 -0.709 1.012
H2 -2.175 3.663 -0.169
C3 -1.916 0.757 -0.083
F4 4.241 0.708 2.316
O5 -3.519 1.921 1.562
H6 3.809 -0.718 -0.926
C7 2.884 -0.785 -0.373
C8 -1.937 -0.352 -0.829
O9 -4.450 1.030 -0.567
H10 1.721 -0.740 2.810
H11 1.662 -0.995 -2.122
H12 -0.109 -2.915 -2.157
F13 5.250 -0.646 0.980
S14 -3.392 1.671 0.156
H15 -0.419 -1.023 1.618
H16 -2.901 3.048 -1.694
C17 0.476 -1.030 -0.338
C18 1.676 -0.945 -1.043
H19 -1.851 -2.384 -2.496
H20 -1.051 1.122 0.454
C21 -0.925 -2.235 -1.959
C22 -0.799 -1.240 -1.065
C23 0.502 -0.947 1.058
C24 4.177 -0.512 1.764
H25 -2.871 -0.616 -1.313
C26 1.704 -0.791 1.731
C27 -3.051 3.214 -0.631
F28 4.300 -1.393 2.765
H29 -3.927 3.837 -0.459

Bonds of each atom but hydrogen, with their lengths:
C1: C7 1.387, C24 1.499, C26 1.394
C3: C8 1.337, S14 1.752, H20 1.082
F4: C24 1.341
O5: S14 1.434
C7: C1 1.387, H6 1.080, C18 1.391
C8: C3 1.337, C22 1.463, H25 1.085
O9: S14 1.433
F13: C24 1.336
S14: C3 1.752, O5 1.434, O9 1.433, C27 1.765
C17: C18 1.394, C22 1.483, C23 1.399
C18: C7 1.391, H11 1.080, C17 1.394
C21: H12 1.080, H19 1.081, C22 1.344
C22: C8 1.463, C17 1.483, C21 1.344
C23: H15 1.081, C17 1.399, C26 1.386
C24: C1 1.499, F4 1.341, F13 1.336, F28 1.339
C26: C1 1.394, H10 1.080, C23 1.386
C27: H2 1.087, S14 1.765, H16 1.086, H29 1.089
F28: C24 1.339

Double bonds: C3=C8, O5=S14, O9=S14, C21=C22
Aromatic bonds: C1:C7, C1:C26, C7:C18, C17:C18, C17:C23, C23:C26

SMILES: C=C(/C=C/S(C)(=O)=O)c1ccc(C(F)(F)F)cc1

Atoms in the order of the SMILES: C21, C22, C8, C3, S14, C27, O5, O9, C17, C23, C26, C1, C24, F4, F13, F28, C7, C18